## Bond dissociation enthalpy by substituent, calculated (gas phase, 298.15 K, ±0.5 kcal/mol)

substituent	molecule	product	bond dissociation enthalpy (kcal/mol)
propynyl	CC#CCN(C)C(C)=O	CC#C[CH]N(C)C(C)=O + [H]	81.1
carbamoyl	CC(=O)N(C)CC(N)=O	CC(=O)N(C)[CH]C(N)=O + [H]	90.1
methoxymethyl	COCCN(C)C(C)=O	COC[CH]N(C)C(C)=O + [H]	93.2
methoxy	COCN(C)C(C)=O	CO[CH]N(C)C(C)=O + [H]	94.9
fluoro	CC(=O)N(C)CF	CC(=O)N(C)[CH]F + [H]	98.6

substituent	molecule	product	bond dissociation enthalpy (kcal/mol)
4-chlorophenyl	OC(Cl)CCc1ccc(Cl)cc1	OC(Cl)C[CH]c1ccc(Cl)cc1 + [H]	88.8
chloro	OC(Cl)CCCl	OC(Cl)C[CH]Cl + [H]	98.1
carboxymethyl	O=C(O)CCCC(O)Cl	O=C(O)C[CH]CC(O)Cl + [H]	98.5
fluoromethyl	OC(Cl)CCCF	OC(Cl)C[CH]CF + [H]	98.6
H	CCC(O)Cl	[CH2]CC(O)Cl + [H]	101.9

substituent	molecule	product	bond dissociation enthalpy (kcal/mol)
mercapto	O=C(OCS)c1cccc(Cc2ccccc2)c1	[O]C(=O)c1cccc(Cc2ccccc2)c1 + [CH2]S	83.1
chloro	O=C(OCCl)c1cccc(Cc2ccccc2)c1	[O]C(=O)c1cccc(Cc2ccccc2)c1 + [CH2]Cl	86.0
bromo	O=C(OCBr)c1cccc(Cc2ccccc2)c1	[O]C(=O)c1cccc(Cc2ccccc2)c1 + [CH2]Br	86.5
amino	NCOC(=O)c1cccc(Cc2ccccc2)c1	[CH2]N + [O]C(=O)c1cccc(Cc2ccccc2)c1	87.0
H	COC(=O)c1cccc(Cc2ccccc2)c1	[CH3] + [O]C(=O)c1cccc(Cc2ccccc2)c1	87.4